# Electron affinities of radicals (computed, isolated molecules, 298.15 K, from a machine-learned potential, ±1.9 kJ/mol)

{"radical": "C=CCC(=O)OCC[NH]", "anion": "C=CCC(=O)OCC[NH-]", "electron_affinity_kj_per_mol": 104.0}
{"radical": "C#CCOC(=O)[CH]N", "anion": "C#CCOC(=O)[CH-]N", "electron_affinity_kj_per_mol": 114.0}
{"radical": "C#CCOC(=O)C[NH]", "anion": "C#CCOC(=O)C[NH-]", "electron_affinity_kj_per_mol": 129.9}
{"radical": "C#CCOC(=O)[CH]O", "anion": "C#CCOC(=O)[CH-]O", "electron_affinity_kj_per_mol": 135.7}
{"radical": "C=CCOC(=O)CO[O]", "anion": "C=CCOC(=O)CO[O-]", "electron_affinity_kj_per_mol": 168.3}
{"radical": "C=C(C)[CH]C(=O)OCC", "anion": "C=C(C)[CH-]C(=O)OCC", "electron_affinity_kj_per_mol": 169.7}
{"radical": "C=C[CH]C(=O)OCC", "anion": "C=C[CH-]C(=O)OCC", "electron_affinity_kj_per_mol": 171.9}
{"radical": "C=C[CH]C(=O)OCCN", "anion": "C=C[CH-]C(=O)OCCN", "electron_affinity_kj_per_mol": 176.4}
{"radical": "C=C[CH]C(=O)OCC=C", "anion": "C=C[CH-]C(=O)OCC=C", "electron_affinity_kj_per_mol": 180.1}
{"radical": "C=C[CH]C(=O)OCN", "anion": "C=C[CH-]C(=O)OCN", "electron_affinity_kj_per_mol": 190.2}
{"radical": "C=CCC(=O)O[CH]C=O", "anion": "C=CCC(=O)O[CH-]C=O", "electron_affinity_kj_per_mol": 195.0}
{"radical": "C=C[CH]C(=O)OCO", "anion": "C=C[CH-]C(=O)OCO", "electron_affinity_kj_per_mol": 197.1}
{"radical": "C=C[CH]C(=O)OCCO", "anion": "C=C[CH-]C(=O)OCCO", "electron_affinity_kj_per_mol": 205.8}
{"radical": "C=CCC(=O)OCC[O]", "anion": "C=CCC(=O)OCC[O-]", "electron_affinity_kj_per_mol": 210.2}
{"radical": "C=C[CH]C(=O)OCC=O", "anion": "C=C[CH-]C(=O)OCC=O", "electron_affinity_kj_per_mol": 211.0}
{"radical": "C=C[CH]C(=O)OCCl", "anion": "C=C[CH-]C(=O)OCCl", "electron_affinity_kj_per_mol": 214.5}
{"radical": "C#CCOC(=O)C[O]", "anion": "C#CCOC(=O)C[O-]", "electron_affinity_kj_per_mol": 246.9}
{"radical": "[C]#CCOC(=O)CN", "anion": "[C-]#CCOC(=O)CN", "electron_affinity_kj_per_mol": 325.0}
{"radical": "[C]#CCOC(=O)CO", "anion": "[C-]#CCOC(=O)CO", "electron_affinity_kj_per_mol": 338.4}